Reaction enthalpies from bond strengths, calculated (isolated molecules, 298.15 K, bond dissociation enthalpies in kcal/mol, machine-learned potential, ±0.5 kcal/mol)

CC(=O)Oc1cc[nH]n1 + Br -> CBr + O=COc1cc[nH]n1
Broken: C-C in CC(=O)Oc1cc[nH]n1 94.0, Br-H in Br 87.2
Formed: C-Br in CBr 70.2, C-H in O=COc1cc[nH]n1 98.5
ΔH = 181.2 - 168.7 = 12.5 kcal/mol

CC(=O)C=CC#N + N -> N#CC=CC(N)=O + C
Broken: C-C in CC(=O)C=CC#N 86.1, N-H in N 107.2
Formed: C-N in N#CC=CC(N)=O 100.4, C-H in C 104.7
ΔH = 193.3 - 205.1 = -11.8 kcal/mol

O=[N+]([O-])CNS(=O)(=O)CCc1ccccc1 + ClCl -> O=[N+]([O-])CNS(=O)(=O)CCCl + Clc1ccccc1
Broken: C-C in O=[N+]([O-])CNS(=O)(=O)CCc1ccccc1 101.7, Cl-Cl in ClCl 57.8
Formed: C-Cl in O=[N+]([O-])CNS(=O)(=O)CCCl 82.3, C-Cl in Clc1ccccc1 96.9
ΔH = 159.5 - 179.2 = -19.7 kcal/mol

CS(=O)(=O)CC=CC=O + F -> CS(=O)(=O)CF + C=CC=O
Broken: C-C in CS(=O)(=O)CC=CC=O 104.9, F-H in F 136.3
Formed: C-F in CS(=O)(=O)CF 109.1, C-H in C=CC=O 111.9
ΔH = 241.2 - 221.0 = 20.2 kcal/mol